Bond dissociation enthalpy by substituent (calculated, isolated molecules, 298.15 K, ±0.5 kcal/mol)

| substituent | molecule | product | bond dissociation enthalpy (kcal/mol) |
| --- | --- | --- | --- |
| methyl | CCSSCC(=O)O | CCS[S] + [CH2]C(=O)O | 53.0 |
| H | CSSCC(=O)O | CS[S] + [CH2]C(=O)O | 53.1 |
| isopropyl | CC(C)CSSCC(=O)O | CC(C)CS[S] + [CH2]C(=O)O | 53.2 |
| 4-nitrophenyl | O=C(O)CSSCc1ccc([N+](=O)[O-])cc1 | [CH2]C(=O)O + O=[N+]([O-])c1ccc(CS[S])cc1 | 55.2 |
| methylsulfonyl | CS(=O)(=O)CSSCC(=O)O | CS(=O)(=O)CS[S] + [CH2]C(=O)O | 56.2 |
| methylsulfinyl | CS(=O)CSSCC(=O)O | CS(=O)CS[S] + [CH2]C(=O)O | 56.7 |